# Bonds broken and formed (calculated, gas phase, 298.15 K, bond dissociation enthalpies in kcal/mol, from a machine-learned potential, ±0.5 kcal/mol)

C#CC1CC(=O)N(C=O)C1 + ammonia (N) -> formamide (NC=O) + C#CC1CNC(=O)C1; broken C-N in C#CC1CC(=O)N(C=O)C1 100.6, N-H in ammonia (N) 107.2; formed C-N in formamide (NC=O) 99.4, N-H in C#CC1CNC(=O)C1 108.2; ΔH 207.8 - 207.6 = 0.2 kcal/mol

N#CC(CC1CO1)B(O)O + water (O) -> N#CO + OB(O)CCC1CO1; broken C-C in N#CC(CC1CO1)B(O)O 117.0, O-H in water (O) 118.6; formed C-O in N#CO 117.6, C-H in OB(O)CCC1CO1 97.9; ΔH 235.6 - 215.5 = 20.1 kcal/mol